Tautomers, calculated (isolated molecules, 298.15 K, ±0.016 eV):

| tautomer A | tautomer B | ΔH (A to B) (eV) | ΔG (A to B) (eV) | B at equilibrium (%) |
| --- | --- | --- | --- | --- |
| N=c1cc(C(=O)O)cc[nH]1 | Nc1cc(C(=O)O)ccn1 | -0.591 | -0.591 | >99 |
| N=c1cc(C(F)(F)F)cc[nH]1 | Nc1cc(C(F)(F)F)ccn1 | -0.582 | -0.582 | >99 |
| N=c1cc(C2CC2)cc[nH]1 | Nc1cc(C2CC2)ccn1 | -0.567 | -0.573 | >99 |
| N=c1cc(C=O)cc[nH]1 | Nc1cc(C=O)ccn1 | -0.557 | -0.560 | >99 |
| N=c1cc(F)cc[nH]1 | Nc1cc(F)ccn1 | -0.599 | -0.598 | >99 |
| NC1=CC(=S)CC=N1 | Nc1cc(S)ccn1 | -0.902 | -0.877 | >99 |
| N=C1CC(S)=CC=N1 | Nc1cc(S)ccn1 | -1.148 | -1.132 | >99 |
| N=C1C=C(S)CC=N1 | Nc1cc(S)ccn1 | -1.107 | -1.098 | >99 |
| N=c1cc(S)cc[nH]1 | Nc1cc(S)ccn1 | -0.584 | -0.591 | >99 |